**Bond dissociation enthalpy by substituent, computed (gas phase, 298.15 K, ±3 kJ/mol)**

| substituent | molecule | product | bond dissociation enthalpy (kJ/mol) |
| --- | --- | --- | --- |
| cyclobutyl | O=C(CC1CCC1)c1ccc([N+](=O)[O-])cc1 | O=[C]c1ccc([N+](=O)[O-])cc1 + [CH2]C1CCC1 | 354.6 |
| dihydroxyboryl | O=C(CB(O)O)c1ccc([N+](=O)[O-])cc1 | O=[C]c1ccc([N+](=O)[O-])cc1 + [CH2]B(O)O | 357.5 |
| H | CC(=O)c1ccc([N+](=O)[O-])cc1 | [CH3] + O=[C]c1ccc([N+](=O)[O-])cc1 | 359.5 |
| acetoxy | CC(=O)OCC(=O)c1ccc([N+](=O)[O-])cc1 | [CH2]OC(C)=O + O=[C]c1ccc([N+](=O)[O-])cc1 | 345.0 |
| carboxy | O=C(O)CC(=O)c1ccc([N+](=O)[O-])cc1 | [CH2]C(=O)O + O=[C]c1ccc([N+](=O)[O-])cc1 | 329.0 |

| substituent | molecule | product | bond dissociation enthalpy (kJ/mol) |
| --- | --- | --- | --- |
| cyclopropyl | O=C(O)c1cccc(CCC2CC2)c1 | O=C(O)c1[c]c(CCC2CC2)ccc1 + [H] | 475.5 |
| tert-butyl | CC(C)(C)CCc1cccc(C(=O)O)c1 | CC(C)(C)CCc1[c]c(C(=O)O)ccc1 + [H] | 475.7 |
| methylthio | CSCCc1cccc(C(=O)O)c1 | CSCCc1[c]c(C(=O)O)ccc1 + [H] | 475.4 |
| vinyl | C=CCCc1cccc(C(=O)O)c1 | C=CCCc1[c]c(C(=O)O)ccc1 + [H] | 475.7 |
| dimethylamino | CN(C)CCc1cccc(C(=O)O)c1 | CN(C)CCc1[c]c(C(=O)O)ccc1 + [H] | 475.8 |

| substituent | molecule | product | bond dissociation enthalpy (kJ/mol) |
| --- | --- | --- | --- |
| trifluoromethyl | CS(=O)(=O)c1cccc(NCC(F)(F)F)c1 | CS(=O)(=O)c1[c]c(NCC(F)(F)F)ccc1 + [H] | 476.4 |
| methylsulfonyl | CS(=O)(=O)CNc1cccc(S(C)(=O)=O)c1 | CS(=O)(=O)CNc1[c]c(S(C)(=O)=O)ccc1 + [H] | 469.7 |
| dimethylamino | CN(C)CNc1cccc(S(C)(=O)=O)c1 | CN(C)CNc1[c]c(S(C)(=O)=O)ccc1 + [H] | 479.3 |
| acetamido | CC(=O)NCNc1cccc(S(C)(=O)=O)c1 | CC(=O)NCNc1[c]c(S(C)(=O)=O)ccc1 + [H] | 472.7 |
| methyl | CCNc1cccc(S(C)(=O)=O)c1 | CCNc1[c]c(S(C)(=O)=O)ccc1 + [H] | 479.0 |